Computed positions (Å), a relaxed molecule. Atoms in the order of the SMILES, hydrogens last

## CC(C)(C)[C@H]1CC[C@@H]1c1ccccc1

atom	x (Å)	y (Å)	z (Å)
C1	1.370	-1.464	-0.852
C2	1.728	0.022	-0.855
C3	3.201	0.192	-0.484
C4	1.500	0.586	-2.256
C5	0.886	0.731	0.202
C6	0.979	2.257	0.429
C7	-0.514	2.229	0.820
C8	-0.649	0.901	0.035
C9	-1.584	-0.165	0.515
C10	-1.516	-0.652	1.823
C11	-2.381	-1.647	2.261
C12	-3.334	-2.177	1.398
C13	-3.416	-1.700	0.095
C14	-2.547	-0.704	-0.338
H15	0.321	-1.616	-1.110
H16	1.980	-2.008	-1.575
H17	1.537	-1.902	0.133
H18	3.486	1.245	-0.485
H19	3.402	-0.213	0.509
H20	3.840	-0.332	-1.197
H21	0.471	0.440	-2.584
H22	1.729	1.650	-2.307
H23	2.148	0.073	-2.969
H24	1.065	0.235	1.163
H25	1.125	2.793	-0.509
H26	1.695	2.620	1.163
H27	-1.147	3.058	0.512
H28	-0.638	2.059	1.889
H29	-0.873	1.134	-1.007
H30	-0.779	-0.250	2.507
H31	-2.310	-2.010	3.278
H32	-4.007	-2.951	1.738
H33	-4.156	-2.101	-0.584
H34	-2.614	-0.337	-1.356

Bonds of each atom but hydrogen, with their lengths:
C1: C2 1.529, H15 1.091, H16 1.091, H17 1.091
C2: C1 1.529, C3 1.528, C4 1.527, C5 1.526
C3: C2 1.528, H18 1.091, H19 1.091, H20 1.091
C4: C2 1.527, H21 1.090, H22 1.090, H23 1.092
C5: C2 1.526, C6 1.546, C8 1.553, H24 1.096
C6: C5 1.546, C7 1.544, H25 1.090, H26 1.088
C7: C6 1.544, C8 1.549, H27 1.088, H28 1.090
C8: C5 1.553, C7 1.549, C9 1.497, H29 1.091
C9: C8 1.497, C10 1.397, C14 1.395
C10: C9 1.397, C11 1.389, H30 1.083
C11: C10 1.389, C12 1.391, H31 1.082
C12: C11 1.391, C13 1.390, H32 1.081
C13: C12 1.390, C14 1.391, H33 1.081
C14: C9 1.395, C13 1.391, H34 1.084

Aromatic bonds: C9:C10, C9:C14, C10:C11, C11:C12, C12:C13, C13:C14

Angles: C1–C2–C3 109°, C1–C2–C4 109°, C1–C2–C5 109°, C3–C2–C4 109°, C3–C2–C5 108°, C4–C2–C5 112°, C2–C5–C6 122°, C2–C5–C8 121°, C6–C5–C8 88°, C5–C6–C7 88°, C6–C7–C8 88°, C5–C8–C7 87°, C5–C8–C9 120°, C7–C8–C9 120°, C8–C9–C10 121°, C8–C9–C14 121°, C10–C9–C14 118°, C9–C10–C11 121°, C10–C11–C12 120°, C11–C12–C13 119°, C12–C13–C14 120°, C9–C14–C13 121°